## Computed proton affinities (gas phase, 298.15 K, ±0.5 kcal/mol)

### C#CCC#CCCO

ion formed       atom  proton affinity (kcal/mol)
C#CCC#CCC[OH2+]  O     193.1

### O=C1CCC(C(F)(F)F)O1

ion formed               atom  proton affinity (kcal/mol)
[OH+]=C1CCC(C(F)(F)F)O1  O     191.2

### CC(C)(C)CN=C=S

ion formed          atom  proton affinity (kcal/mol)
CC(C)(C)C[NH+]=C=S  N     196.0
CC(C)(C)CN=C=[SH+]  S     194.4

### C=CCNS(=O)(=O)Cc1ccccc1

ion formed                   atom  proton affinity (kcal/mol)
C=CCNS(=O)(=[OH+])Cc1ccccc1  O     198.5

### CSCOC(=O)C(N)S(C)(=O)=O

ion formed                    atom  proton affinity (kcal/mol)
CSCOC(=O)C([NH3+])S(C)(=O)=O  N     209.1
CSCOC(=[OH+])C(N)S(C)(=O)=O   O     199.2
CSCOC(=O)C(N)S(C)(=O)=[OH+]   O     197.7
C[SH+]COC(=O)C(N)S(C)(=O)=O   S     197.0

### N#Cc1ccc2ccc(-c3ccccc3)cc2n1

ion formed                        atom  proton affinity (kcal/mol)
N#Cc1ccc2ccc(-c3ccccc3)cc2[nH+]1  N     218.8
[NH+]#Cc1ccc2ccc(-c3ccccc3)cc2n1  N     196.3

### COc1ncncc1C(C)c1cncc2nnc(O)cc12

ion formed                            atom  proton affinity (kcal/mol)
COc1ncncc1C(C)c1c[nH+]cc2nnc(O)cc12   N     223.8
COc1nc[nH+]cc1C(C)c1cncc2nnc(O)cc12   N     222.3
COc1ncncc1C(C)c1cncc2[nH+]nc(O)cc12   N     217.6
COc1ncncc1C(C)c1cncc2n[nH+]c(O)cc12   N     216.9
COc1[nH+]cncc1C(C)c1cncc2nnc(O)cc12   N     211.6
C[OH+]c1ncncc1C(C)c1cncc2nnc(O)cc12   O     182.0
COc1ncncc1C(C)c1cncc2nnc([OH2+])cc12  O     170.0